# Calculated geometry (gas phase, Å, at the energy minimum)

14
C3H9NSi
H 0.0844 2.4246 2.3666
H -1.8262 -1.7116 0.0083
H -0.4001 -2.4803 -0.0971
H -0.1911 -0.5243 1.2526
H 2.1877 1.3120 2.2408
H -1.4065 -0.5382 -2.0368
Si 1.0146 1.7352 1.4489
C 0.0573 0.1871 -0.6871
H 0.4371 0.9837 -1.3226
N -1.1315 -2.0476 -0.6453
H 0.1238 -1.3555 -2.1407
C 0.1975 0.2857 0.6405
C -0.5976 -0.9489 -1.4280
H 1.4505 2.6781 0.3998
SMILES: NC/C=C/[SiH3]

17
C6H3N5O2S
N -3.5303 0.2489 -3.3001
C 1.0613 -0.3507 1.9006
H 0.3072 -0.7145 2.5807
H 3.6321 0.9199 -0.5053
C 2.3913 -0.1912 2.2677
C 0.7478 -0.0143 0.5931
N 3.3146 0.2590 1.4193
H 2.7273 -0.4306 3.2676
C -2.0707 0.0776 -1.6897
O -1.5582 -0.5640 0.8447
C 2.8892 0.5520 0.1883
S -3.5078 -0.4641 -0.9478
C -0.6676 -0.1701 0.1421
O -0.8336 0.1819 -1.1557
N -2.2366 0.4216 -2.9337
N -4.3136 -0.2007 -2.3940
N 1.6474 0.4394 -0.2778
SMILES: O=C(Oc1nnns1)c1ccncn1

35
C11H20N2OS
H 2.7846 0.6176 -0.0626
H 0.7903 -0.5055 1.9424
H 3.2130 0.4567 1.6274
H 1.2700 1.8383 2.2859
C -0.1692 -2.2865 -0.0612
N -1.6381 -0.6276 -0.7267
H -1.9836 -2.0732 2.7615
H 2.4415 2.6943 1.3052
H 2.0546 -1.5220 1.3095
H -1.4521 1.8546 -0.1910
N -1.6584 -1.8836 1.8317
H -0.7153 2.0319 -3.8988
C 0.6511 -0.9719 -0.1667
H -2.1906 -2.6580 -0.8419
H -2.1033 -1.2028 1.2352
C -0.9176 1.8224 -2.8510
S 0.2473 0.5413 -2.3567
C 0.5862 2.3237 0.3105
H 1.0163 2.4925 -0.6792
H 0.4384 -3.1351 -0.3647
C -1.3229 -2.0251 -1.0216
C -0.3670 0.0994 -0.6730
H -1.9504 1.4858 -2.7666
H -2.2732 -0.2208 -1.4016
O -0.0235 -3.4328 2.0342
C 1.6878 1.9047 1.2765
H -0.7801 2.7351 -2.2749
H -0.9817 -2.1666 -2.0521
C 1.4541 -0.6386 1.0846
C 2.3678 0.5802 0.9484
C -0.5725 1.3373 0.2006
C -0.6072 -2.5993 1.3629
H 0.1825 3.2810 0.6469
H 1.3783 -1.1307 -0.9681
H -0.8575 0.9833 1.1949
SMILES: CS[C@]12CCCCC[C@H]1[C@@H](C(N)=O)CN2